**Calculated effects of one substituent (isolated molecules, 298.15 K, machine-learned potential, ±0.5 kcal/mol)**

**Bond dissociation enthalpy**

| substituent | molecule | product | bond dissociation enthalpy (kcal/mol) |
| --- | --- | --- | --- |
| methyl | C=CCCC(C)Br | [CH2]CC=C + C[CH]Br | 90.0 |
| 4-aminophenyl | C=CCCC(Br)c1ccc(N)cc1 | [CH2]CC=C + Nc1ccc([CH]Br)cc1 | 78.8 |
| acetamido | C=CCCC(Br)NC(C)=O | [CH2]CC=C + CC(=O)N[CH]Br | 88.0 |
| H | C=CCCCBr | [CH2]CC=C + [CH2]Br | 90.7 |
| fluoro | C=CCCC(F)Br | [CH2]CC=C + F[CH]Br | 93.7 |
| dimethylamino | C=CCCC(Br)N(C)C | [CH2]CC=C + CN(C)[CH]Br | 89.7 |
| 2-thienyl | C=CCCC(Br)c1cccs1 | [CH2]CC=C + Br[CH]c1cccs1 | 77.3 |

| substituent | molecule | product | bond dissociation enthalpy (kcal/mol) |
| --- | --- | --- | --- |
| mercapto | CC(=O)c1ccccc1S | CC(=O)c1[c]cccc1S + [H] | 110.5 |
| acetamido | CC(=O)Nc1ccccc1C(C)=O | CC(=O)Nc1ccc[c]c1C(C)=O + [H] | 111.0 |
| amino | CC(=O)c1ccccc1N | CC(=O)c1[c]cccc1N + [H] | 111.0 |
| acetoxy | CC(=O)Oc1ccccc1C(C)=O | CC(=O)Oc1ccc[c]c1C(C)=O + [H] | 111.3 |
| H | acetophenone, CC(=O)c1ccccc1 | CC(=O)c1[c]cccc1 + [H] | 111.8 |
| ethyl | CCc1ccccc1C(C)=O | CCc1ccc[c]c1C(C)=O + [H] | 110.9 |
| ethynyl | C#Cc1ccccc1C(C)=O | C#Cc1ccc[c]c1C(C)=O + [H] | 112.8 |
| carbamoyl | CC(=O)c1ccccc1C(N)=O | CC(=O)c1[c]cccc1C(N)=O + [H] | 111.2 |
| nitro | CC(=O)c1ccccc1[N+](=O)[O-] | CC(=O)c1[c]cccc1[N+](=O)[O-] + [H] | 113.7 |
| methoxycarbonyl | COC(=O)c1ccccc1C(C)=O | COC(=O)c1ccc[c]c1C(C)=O + [H] | 112.4 |
| benzyl | CC(=O)c1ccccc1Cc1ccccc1 | CC(=O)c1[c]cccc1Cc1ccccc1 + [H] | 111.2 |
| methoxy | COc1ccccc1C(C)=O | COc1ccc[c]c1C(C)=O + [H] | 114.5 |
| dimethylamino | CC(=O)c1ccccc1N(C)C | CC(=O)c1[c]cccc1N(C)C + [H] | 113.7 |
| formyl | CC(=O)c1ccccc1C=O | CC(=O)c1[c]cccc1C=O + [H] | 111.8 |
| hydroxy | CC(=O)c1ccccc1O | CC(=O)c1[c]cccc1O + [H] | 111.5 |
| methylsulfonyl | CC(=O)c1ccccc1S(C)(=O)=O | CC(=O)c1[c]cccc1S(C)(=O)=O + [H] | 113.0 |
| fluoro | CC(=O)c1ccccc1F | CC(=O)c1[c]cccc1F + [H] | 114.7 |
| methylthio | CSc1ccccc1C(C)=O | CSc1ccc[c]c1C(C)=O + [H] | 112.1 |
| trifluoromethyl | CC(=O)c1ccccc1C(F)(F)F | CC(=O)c1[c]cccc1C(F)(F)F + [H] | 112.6 |
| hydroxymethyl | CC(=O)c1ccccc1CO | CC(=O)c1[c]cccc1CO + [H] | 111.3 |

**Deprotonation enthalpy**

| substituent | molecule | product | deprotonation enthalpy (kcal/mol) |
| --- | --- | --- | --- |
| hydroxymethyl | NC(=O)CNC(=O)CCO | NC(=O)[CH-]NC(=O)CCO | 358.0 |
| methoxy | COCC(=O)NCC(N)=O | COCC(=O)N[CH-]C(N)=O | 363.4 |
| ethyl | CCCC(=O)NCC(N)=O | CCCC(=O)N[CH-]C(N)=O | 363.2 |
| methoxycarbonyl | COC(=O)CC(=O)NCC(N)=O | COC(=O)CC(=O)N[CH-]C(N)=O | 362.4 |
| carbamoyl | NC(=O)CNC(=O)CC(N)=O | NC(=O)[CH-]NC(=O)CC(N)=O | 354.9 |
| fluoro | NC(=O)CNC(=O)CF | NC(=O)[CH-]NC(=O)CF | 360.7 |
| cyclopropyl | NC(=O)CNC(=O)CC1CC1 | NC(=O)[CH-]NC(=O)CC1CC1 | 362.9 |
| acetoxy | CC(=O)OCC(=O)NCC(N)=O | CC(=O)OCC(=O)N[CH-]C(N)=O | 359.7 |
| nitro | NC(=O)CNC(=O)C[N+](=O)[O-] | NC(=O)[CH-]NC(=O)C[N+](=O)[O-] | 354.1 |
| aminomethyl | NCCC(=O)NCC(N)=O | NCCC(=O)N[CH-]C(N)=O | 363.0 |
| phenoxy | NC(=O)CNC(=O)COc1ccccc1 | NC(=O)[CH-]NC(=O)COc1ccccc1 | 360.9 |
| phenyl | NC(=O)CNC(=O)Cc1ccccc1 | NC(=O)[CH-]NC(=O)Cc1ccccc1 | 362.5 |
| dimethylamino | CN(C)CC(=O)NCC(N)=O | CN(C)CC(=O)N[CH-]C(N)=O | 365.4 |
| methylsulfonyl | CS(=O)(=O)CC(=O)NCC(N)=O | CS(=O)(=O)CC(=O)N[CH-]C(N)=O | 356.2 |
| bromo | NC(=O)CNC(=O)CBr | NC(=O)[CH-]NC(=O)CBr | 359.2 |
| amino | NCC(=O)NCC(N)=O | NCC(=O)N[CH-]C(N)=O | 363.1 |
| carboxy | NC(=O)CNC(=O)CC(=O)O | NC(=O)[CH-]NC(=O)CC(=O)O | 348.7 |
| methyl | CCC(=O)NCC(N)=O | CCC(=O)N[CH-]C(N)=O | 364.3 |
| benzyl | NC(=O)CNC(=O)CCc1ccccc1 | NC(=O)[CH-]NC(=O)CCc1ccccc1 | 362.2 |
| 4-cyanophenyl | N#Cc1ccc(CC(=O)NCC(N)=O)cc1 | N#Cc1ccc(CC(=O)N[CH-]C(N)=O)cc1 | 354.8 |